Computed vibrations of CN[C@H]1C[C@H](O[C@@H](C=O)c2ccsc2)[C@@H](Cc2cocn2)S1, C15H18N2O3S2 (isolated molecules, harmonic):

Vibrational wavenumbers, cm⁻¹: 21, 30, 40, 51, 57, 67, 70, 82, 95, 98, 124, 160, 179, 199, 210, 254, 290, 291, 304, 334, 342, 364, 383, 394, 428, 471, 494, 510, 563, 594, 622, 629, 640, 678, 679, 705, 719, 734, 770, 778, 810, 844, 856, 857, 868, 887, 903, 904, 930, 946, 953, 994, 1024, 1036, 1054, 1063, 1074, 1086, 1091, 1100, 1130, 1137, 1150, 1158, 1162, 1169, 1178, 1194, 1223, 1239, 1248, 1251, 1267, 1287, 1299, 1318, 1325, 1346, 1356, 1359, 1370, 1386, 1398, 1415, 1432, 1452, 1458, 1482, 1487, 1498, 1505, 1530, 1555, 1582, 1634, 1770, 2974, 2980, 2994, 3027, 3051, 3054, 3056, 3083, 3094, 3106, 3116, 3133, 3215, 3254, 3256, 3281, 3295, 3524
Zero-point energy: 198.7 kcal/mol
Entropy at 298.15 K (vibrations below 60 cm^-1 counted as 60): 643.9 J/(mol K)
Rotational constants (GHz): 0.380, 0.163, 0.131